## Bond lengths and angles, computed (gas phase, atoms numbered as in the SMILES, hydrogens last)

### OC(O)(Br)COC(F)(F)F

bond    length (Å)
O1-C2   1.357
C2-O3   1.371
C2-Br4  2.011
C2-C5   1.516
C5-O6   1.426
O6-C7   1.343
C7-F8   1.318
C7-F9   1.336
C7-F10  1.334
O1-H11  0.963
O3-H12  0.963
C5-H13  1.090
C5-H14  1.086

angle      value (degrees)
O1-C2-O3   109.9
O1-C2-Br4  110.1
O1-C2-C5   107.1
O3-C2-Br4  108.4
O3-C2-C5   113.5
Br4-C2-C5  107.9
C2-C5-O6   106.3
C5-O6-C7   115.1
O6-C7-F8   108.1
O6-C7-F9   112.2
O6-C7-F10  112.3
F8-C7-F9   108.5
F8-C7-F10  108.8
F9-C7-F10  106.8

### NS(=O)(=O)[C@@H]1CC[C@@H]2O[C@](O)(C(=O)Nc3ccncn3)C[C@@H]2C1

bond     length (Å)
N1-S2    1.651
S2=O3    1.429
S2=O4    1.430
S2-C5    1.778
C5-C6    1.523
C6-C7    1.525
C7-C8    1.513
C8-O9    1.438
O9-C10   1.395
C10-O11  1.416
C10-C12  1.541
C12=O13  1.212
C12-N14  1.365
N14-C15  1.390
C15:C16  1.394
C16:C17  1.384
C17:N18  1.337
N18:C19  1.330
C19:N20  1.331
C10-C21  1.543
C21-C22  1.533
C22-C23  1.530
C23-C5   1.525
C22-C8   1.527
N20:C15  1.334
N1-H24   1.010
N1-H25   1.010
C5-H26   1.094
C6-H27   1.090
C6-H28   1.089
C7-H29   1.090
C7-H30   1.093
C8-H31   1.095
O11-H32  0.963
N14-H33  1.009
C16-H34  1.076
C17-H35  1.082
C19-H36  1.082
C21-H37  1.088
C21-H38  1.088
C22-H39  1.091
C23-H40  1.090
C23-H41  1.092

angle      value (degrees)
N1-S2-O3   107.8
N1-S2-O4   107.2
N1-S2-C5   102.8
O3-S2-O4   121.4
O3-S2-C5   108.5
O4-S2-C5   107.7
S2-C5-C6   112.0
S2-C5-C23  108.9
C6-C5-C23  110.0
C5-C6-C7   109.1
C6-C7-C8   113.0
C7-C8-O9   109.5
C7-C8-C22  116.3
O9-C8-C22  102.8

### NS(=O)(=O)[C@@H]1CC[C@@H]2O[C@](O)(C(=O)Nc3ccncn3)C[C@H]2C1

bond     length (Å)
N1-S2    1.648
S2=O3    1.432
S2=O4    1.430
S2-C5    1.789
C5-C6    1.537
C6-C7    1.535
C7-C8    1.504
C8-O9    1.426
O9-C10   1.420
C10-O11  1.388
C10-C12  1.535
C12=O13  1.217
C12-N14  1.358
N14-C15  1.391
C15:C16  1.393
C16:C17  1.384
C17:N18  1.337
N18:C19  1.330
C19:N20  1.331
C10-C21  1.556
C21-C22  1.520
C22-C23  1.516
C23-C5   1.540
C22-C8   1.515
N20:C15  1.333
N1-H24   1.010
N1-H25   1.010
C5-H26   1.091
C6-H27   1.093
C6-H28   1.089
C7-H29   1.090
C7-H30   1.089
C8-H31   1.100
O11-H32  0.967
N14-H33  1.010
C16-H34  1.076
C17-H35  1.082
C19-H36  1.082
C21-H37  1.090
C21-H38  1.088
C22-H39  1.093
C23-H40  1.093
C23-H41  1.089

angle      value (degrees)
N1-S2-O3   107.0
N1-S2-O4   108.0
N1-S2-C5   102.4
O3-S2-O4   121.0
O3-S2-C5   109.7
O4-S2-C5   107.1
S2-C5-C6   112.5
S2-C5-C23  109.8
C6-C5-C23  113.8
C5-C6-C7   115.1
C6-C7-C8   107.1
C7-C8-O9   114.2
C7-C8-C22  111.8
O9-C8-C22  103.0

### COC(=O)[C@@H](O)Cc1ccc(F)cc1

bond     length (Å)
C1-O2    1.436
O2-C3    1.332
C3=O4    1.206
C3-C5    1.515
C5-O6    1.404
C5-C7    1.534
C7-C8    1.503
C8:C9    1.395
C9:C10   1.391
C10:C11  1.382
C11-F12  1.344
C11:C13  1.383
C13:C14  1.390
C14:C8   1.396
C1-H15   1.087
C1-H16   1.086
C1-H17   1.083
C5-H18   1.094
O6-H19   0.966
C7-H20   1.090
C7-H21   1.090
C9-H22   1.082
C10-H23  1.080
C13-H24  1.080
C14-H25  1.081

angle        value (degrees)
C1-O2-C3     114.4
O2-C3-O4     124.5
O2-C3-C5     112.5
O4-C3-C5     123.0
C3-C5-O6     109.0
C3-C5-C7     111.1
O6-C5-C7     110.9
C5-C7-C8     112.9
C7-C8-C9     120.5
C7-C8-C14    120.9
C9-C8-C14    118.6
C8-C9-C10    121.3
C9-C10-C11   118.3
C10-C11-F12  118.9

### O=C[C@@H](CCF)c1ccc(Cl)cc1

bond      length (Å)
O1=C2     1.206
C2-C3     1.512
C3-C4     1.526
C4-C5     1.507
C5-F6     1.394
C3-C7     1.512
C7:C8     1.396
C8:C9     1.389
C9:C10    1.389
C10-Cl11  1.730
C10:C12   1.388
C12:C13   1.390
C13:C7    1.393
C2-H14    1.105
C3-H15    1.094
C4-H16    1.090
C4-H17    1.092
C5-H18    1.090
C5-H19    1.088
C8-H20    1.083
C9-H21    1.080
C12-H22   1.080
C13-H23   1.082

angle         value (degrees)
O1-C2-C3      124.4
C2-C3-C4      111.6
C2-C3-C7      108.7
C4-C3-C7      113.0
C3-C4-C5      112.2
C4-C5-F6      109.5
C3-C7-C8      120.1
C3-C7-C13     121.1
C8-C7-C13     118.8
C7-C8-C9      121.0
C8-C9-C10     119.1
C9-C10-Cl11   119.4
C9-C10-C12    121.1
Cl11-C10-C12  119.5

### O/C(=C/c1ccco1)CCCl

bond      length (Å)
O1-C2     1.367
C2=C3     1.344
C3-C4     1.443
C4:C5     1.364
C5:C6     1.429
C6:C7     1.354
C7:O8     1.364
C2-C9     1.495
C9-C10    1.520
C10-Cl11  1.787
O8:C4     1.365
O1-H12    0.961
C3-H13    1.084
C5-H14    1.076
C6-H15    1.075
C7-H16    1.074
C9-H17    1.085
C9-H18    1.089
C10-H19   1.085
C10-H20   1.086

angle        value (degrees)
O1-C2-C3     121.9
O1-C2-C9     110.7
C3-C2-C9     127.4
C2-C3-C4     127.9
C3-C4-C5     130.4
C3-C4-O8     119.9
C5-C4-O8     109.7
C4-C5-C6     106.6
C5-C6-C7     106.1
C6-C7-O8     110.6
C7-O8-C4     107.1
C2-C9-C10    110.2
C9-C10-Cl11  110.5